Computed enthalpies of isomers (isolated molecules, 298.15 K):

**C9H7F3N4O3 (±3 kJ/mol)**

isomer: enthalpy above the lowest of these (kJ/mol)
CNCOC(=O)c1c(C#N)ncnc1OC(F)(F)F: 0
Oc1nc(OC(F)(F)F)cnc1COc1cn[nH]c1: 56
O=C[C@H](Nc1nn[nH]c1OC(F)(F)F)c1ccoc1: 184

**C13H18N4S (±3 kJ/mol)**

Cn1cc(CN)cc1S[C@H]1CNc2cc[nH]c2C1: 0
CC(C)(C)[C@H](CCc1csnn1)c1cncnc1: 0
C=C[C@H]1SCc2ncc(C(=C)NC)nc2N1CC: 38
C=C[C@H]1CC[C@H]2NCCC[C@@]12/N=C/c1cnsn1: 40
c1cc(N[C@H]2C[C@H]3N[C@@H]4SCNCC[C@@]324)ccn1: 121

**C7H8F3N (±2 kJ/mol)**

N#C[C@H]1CC[C@H](C(F)(F)F)C1: 0
N#C[C@H]1CCC[C@@H]1C(F)(F)F: 6
C=C(C)C[C@H](C#N)C(F)(F)F: 78
C=CCC[C@H](C#N)C(F)(F)F: 85
C=C(C)/C=C/C=N/C(F)(F)F: 118
N/C=C/C=C/C=C/C(F)(F)F: 120
FC(F)(F)/N=C/C=C/C1CC1: 169
C=CC/N=C/C=C/C(F)(F)F: 173
C#CN1CC[C@H](C(F)(F)F)C1: 209
CC#CC/C(=N\C)C(F)(F)F: 232
C#C/C=C/N(C)CC(F)(F)F: 244
C#CCN(C)/C=C/C(F)(F)F: 257

**C8H10O2 (±0.8 kJ/mol)**

C#CCC[C@H](C=O)[C@@H]1CO1: 0
C#CCC[C@H](C=O)[C@H]1CO1: 2

**C7H8N2O4 (±1 kJ/mol)**

O=C1NC(=O)[C@H](C2CC2)[C@H]1[N+](=O)[O-]: 0
O=C1NC(=O)[C@H]([N+](=O)[O-])[C@@H]1C1CC1: 1

**C9H17NO (±0.9 kJ/mol)**

CC(C)(C)CC(=O)/C=C/CN: 0
CC(C)(C)CC(=O)/C=C\CN: 9

**C4H6N2O (±0.7 kJ/mol)**

C/[N+]([O-])=C/CC#N: 0
C/[N+]([O-])=C\CC#N: 22

**C12H22N2 (±1 kJ/mol)**

C(=N\C1CCCCC1)/C1CCNCC1: 0
C(=N/C1CCCCC1)/C1CCNCC1: 15